## Conformers (computed, gas phase, atoms numbered as in the SMILES, hydrogens last, from a machine-learned potential, ±0.004 eV)

### O=[N+]([O-])C1CCN(CO)CC1

conformer: shape | relative energy (eV)
1: O1-N2-C4-C5 120°; C6-N7-C8-O9 -61°; N7-C8-O9-H19 -80°; N2 on C4 equatorial; C8 on N7 equatorial | 0.000
2: O1-N2-C4-C5 62°; C6-N7-C8-O9 64°; N7-C8-O9-H19 -179°; N2 on C4 equatorial; C8 on N7 equatorial | 0.021
3: O1-N2-C4-C5 -117°; C6-N7-C8-O9 -68°; N7-C8-O9-H19 155°; N2 on C4 equatorial; C8 on N7 equatorial | 0.129
4: O1-N2-C4-C5 -57°; C6-N7-C8-O9 66°; N7-C8-O9-H19 -77° | 0.242
5: O1-N2-C4-C5 -118°; C6-N7-C8-O9 -66°; N7-C8-O9-H19 177° | 0.269

### CC(=O)Nc1c(C(C)=O)cnnc1S[C@@]1(N)CSCC[C@H](Br)C1

1: C1-C2-N4-C5 178°; C2-N4-C5-C6 -134°; C5-C6-C7-C8 171°; N12-C13-S14-C15 -46°; C13-S14-C15-N16 73°; hydrogen bond N4-H···O9 1.88 Å; hydrogen bond N16-H···N12 2.25 Å | 0.000
2: C1-C2-N4-C5 -178°; C2-N4-C5-C6 133°; C5-C6-C7-C8 -167°; N12-C13-S14-C15 36°; C13-S14-C15-N16 -74°; hydrogen bond N4-H···O9 1.89 Å; hydrogen bond N16-H···N12 2.26 Å | 0.029
3: C1-C2-N4-C5 -175°; C2-N4-C5-C6 -42°; C5-C6-C7-C8 133°; N12-C13-S14-C15 -11°; C13-S14-C15-N16 -54°; hydrogen bond N16-H···N12 2.21 Å | 0.087
4: C1-C2-N4-C5 -165°; C2-N4-C5-C6 -41°; C5-C6-C7-C8 136°; N12-C13-S14-C15 53°; C13-S14-C15-N16 -80°; hydrogen bond N16-H···N12 2.30 Å | 0.110
5: C1-C2-N4-C5 -179°; C2-N4-C5-C6 122°; C5-C6-C7-C8 -167°; N12-C13-S14-C15 -40°; C13-S14-C15-N16 67°; hydrogen bond N4-H···O9 1.95 Å; hydrogen bond N16-H···N12 2.22 Å | 0.144

### CC(=O)N(Oc1ccccc1)C(=O)O

1: C1-C2-N4-O5 -6°; C2-N4-O5-C6 101°; N4-O5-C6-C7 177°; C2-N4-C12-O13 178°; N4-C12-O14-H23 2°; hydrogen bond O14-H···O3 1.66 Å | 0.000
2: C1-C2-N4-O5 -173°; C2-N4-O5-C6 -84°; N4-O5-C6-C7 164°; C2-N4-C12-O13 14°; N4-C12-O14-H23 4° | 0.222

### CC(C)(C)[C@@H]1C[C@@H]2CCCC[C@@]21NO

1: C1-C2-C5-C6 55°; C11-C12-N13-O14 71°; C12-N13-O14-H37 -126° | 0.000
2: C1-C2-C5-C6 177°; C11-C12-N13-O14 165°; C12-N13-O14-H37 124° | 0.035
3: C1-C2-C5-C6 54°; C11-C12-N13-O14 -177°; C12-N13-O14-H37 59° | 0.091
4: C1-C2-C5-C6 -67°; C11-C12-N13-O14 169°; C12-N13-O14-H37 124° | 0.116
5: C1-C2-C5-C6 -64°; C11-C12-N13-O14 -65°; C12-N13-O14-H37 125° | 0.149